# Heats of reaction, computed (gas phase, 298.15 K, from a machine-learned potential, ±0.8 kcal/mol)

{"reaction": "CC(=O)c1ccc2cc(C(C)(C)C)oc2c1 + ClCl (chlorine) -> CC(=O)c1ccc2cc(C(C)(C)CCl)oc2c1 + Cl (hydrogen chloride)", "type": "chlorination of a saturated carbon", "heat_of_reaction_kcal_per_mol": -28.1}
{"reaction": "CC(=O)c1ccc2cc(C(C)(C)C)oc2c1 + [H][H] (hydrogen) -> CC(O)c1ccc2cc(C(C)(C)C)oc2c1", "type": "hydrogenation of the C=O bond", "heat_of_reaction_kcal_per_mol": -11.5}
{"reaction": "CC(=O)c1ccc2cc(C(C)(C)C)oc2c1 + ClCl (chlorine) -> CC(=O)c1ccc2cc(C(C)(C)C)oc2c1Cl + Cl (hydrogen chloride)", "type": "chlorination of the aromatic ring", "heat_of_reaction_kcal_per_mol": -23.6}
{"reaction": "CC(=O)c1ccc2cc(C(C)(C)C)oc2c1 + C#N (hydrogen cyanide) -> CC(C)(C)c1cc2ccc(C(C)(O)C#N)cc2o1", "type": "addition of hydrogen cyanide to the carbonyl group", "heat_of_reaction_kcal_per_mol": -7.4}
{"reaction": "N#Cc1ccc(N)cn1 + ClCl (chlorine) -> N#Cc1cc(Cl)c(N)cn1 + Cl (hydrogen chloride)", "type": "chlorination of the aromatic ring", "heat_of_reaction_kcal_per_mol": -29.3}
{"reaction": "N#Cc1ccc(N)cn1 + ClCl (chlorine) -> N#Cc1ncc(N)cc1Cl + Cl (hydrogen chloride)", "type": "chlorination of the aromatic ring", "heat_of_reaction_kcal_per_mol": -26.8}
{"reaction": "N#Cc1ccc(N)cn1 + O (water) -> NC(=O)c1ccc(N)cn1", "type": "addition of water to the C≡N bond", "heat_of_reaction_kcal_per_mol": -23.9}